## Enthalpies of isomers of C9H7F3N2O, computed (isolated molecules, 298.15 K, from a machine-learned potential, ±3 kJ/mol)

| isomer | enthalpy above the lowest of these (kJ/mol) |
| --- | --- |
| OCc1nc2ccc(C(F)(F)F)cc2[nH]1 | 0.0 |
| COc1nc2ccc(C(F)(F)F)cc2[nH]1 | 11.0 |
| OCc1ccc2nc(C(F)(F)F)[nH]c2c1 | 30.6 |
| COc1ccc2nc(C(F)(F)F)[nH]c2c1 | 57.8 |
| O=C(CC(F)(F)F)/N=C/c1ccncc1 | 81.4 |
| N#C[C@@](O)(Cc1ccncc1)C(F)(F)F | 102.3 |